Conformers (calculated, isolated molecules, atoms numbered as in the SMILES, hydrogens last, machine-learned potential, ±0.1 kcal/mol):

CCC(=O)CC:

| conformer | shape | ΔE (kcal/mol) |
| --- | --- | --- |
| 1 | C1-C2-C3-O4 0°; C2-C3-C5-C6 -180° | 0.00 |
| 2 | C1-C2-C3-O4 -82°; C2-C3-C5-C6 -174° | 1.04 |
| 3 | C1-C2-C3-O4 126°; C2-C3-C5-C6 -54° | 2.38 |

COC(=O)CBSC:

| conformer | shape | ΔE (kcal/mol) |
| --- | --- | --- |
| 1 | C1-O2-C3-O4 2°; O2-C3-C5-B6 79°; C3-C5-B6-S7 -10°; C5-B6-S7-C8 178° | 0.00 |
| 2 | C1-O2-C3-O4 2°; O2-C3-C5-B6 86°; C3-C5-B6-S7 0°; C5-B6-S7-C8 -179° | 0.05 |
| 3 | C1-O2-C3-O4 0°; O2-C3-C5-B6 92°; C3-C5-B6-S7 -141°; C5-B6-S7-C8 -177° | 0.27 |
| 4 | C1-O2-C3-O4 0°; O2-C3-C5-B6 -87°; C3-C5-B6-S7 138°; C5-B6-S7-C8 179° | 0.38 |
| 5 | C1-O2-C3-O4 1°; O2-C3-C5-B6 82°; C3-C5-B6-S7 132°; C5-B6-S7-C8 180° | 0.39 |

O=C1C[C@@H](F)CN1:

| conformer | shape | ΔE (kcal/mol) |
| --- | --- | --- |
| 1 | differs in other angles | 0.00 |
| 2 | differs in other angles | 0.83 |

CS(=O)(=O)CC=C=COC(F)(F)F:

| conformer | shape | ΔE (kcal/mol) |
| --- | --- | --- |
| 1 | C1-S2-C5-C6 -64°; S2-C5-C6-C7 124°; C7-C8-O9-C10 8°; C8-O9-C10-F11 178° | 0.00 |
| 2 | C1-S2-C5-C6 68°; S2-C5-C6-C7 -114°; C7-C8-O9-C10 3°; C8-O9-C10-F11 60° | 0.90 |
| 3 | C1-S2-C5-C6 60°; S2-C5-C6-C7 95°; C7-C8-O9-C10 -2°; C8-O9-C10-F11 -59° | 2.31 |
| 4 | C1-S2-C5-C6 61°; S2-C5-C6-C7 95°; C7-C8-O9-C10 161°; C8-O9-C10-F11 -60° | 2.60 |

CC(=O)CN(C(C)=O)C(=O)O:

| conformer | shape | ΔE (kcal/mol) |
| --- | --- | --- |
| 1 | C1-C2-C4-N5 155°; C2-C4-N5-C6 88°; C4-N5-C6-C7 4°; C4-N5-C9-O10 -2°; N5-C9-O11-H20 -4°; hydrogen bond O11-H···O8 1.61 Å | 0.00 |
| 2 | C1-C2-C4-N5 -34°; C2-C4-N5-C6 -81°; C4-N5-C6-C7 0°; C4-N5-C9-O10 -1°; N5-C9-O11-H20 1°; hydrogen bond O11-H···O8 1.60 Å | 1.17 |
| 3 | C1-C2-C4-N5 -169°; C2-C4-N5-C6 81°; C4-N5-C6-C7 -178°; C4-N5-C9-O10 175°; N5-C9-O11-H20 180° | 2.27 |
| 4 | C1-C2-C4-N5 -168°; C2-C4-N5-C6 77°; C4-N5-C6-C7 -179°; C4-N5-C9-O10 -7°; N5-C9-O11-H20 -180° | 3.23 |
| 5 | C1-C2-C4-N5 23°; C2-C4-N5-C6 -99°; C4-N5-C6-C7 -176°; C4-N5-C9-O10 179°; N5-C9-O11-H20 -180° | 3.63 |

CC[C@@H]1C(=O)NC(=O)[C@H]1C1CC1:

| conformer | shape | ΔE (kcal/mol) |
| --- | --- | --- |
| 1 | C1-C2-C3-C4 -174°; C7-C9-C10-C11 -82° | 0.00 |
| 2 | C1-C2-C3-C4 58°; C7-C9-C10-C11 33° | 0.31 |
| 3 | C1-C2-C3-C4 56°; C7-C9-C10-C11 154° | 0.33 |
| 4 | C1-C2-C3-C4 -72°; C7-C9-C10-C11 -153° | 0.56 |
| 5 | C1-C2-C3-C4 -69°; C7-C9-C10-C11 -39° | 0.72 |